Bond dissociation enthalpies (computed, isolated molecules, 298.15 K, from a machine-learned potential, ±2 kJ/mol)

Cc1cc([N+](=O)[O-])no1:

bond: radicals formed; bond dissociation enthalpy (kJ/mol)
C-H: Cc1[c]c([N+](=O)[O-])no1 + hydrogen atom ([H]); 517.2
C-C: methyl radical ([CH3]) + O=[N+]([O-])c1c[c]on1; 480.1
C-H: [CH2]c1cc([N+](=O)[O-])no1 + hydrogen atom ([H]); 380.2
C-N: Cc1c[c]no1 + O=[N+][O-]; 289.4

C#Cc1cnc([N+](=O)[O-])cn1:

C-H: [C]#Cc1cnc([N+](=O)[O-])cn1 + hydrogen atom ([H]); 561.9
C-C: [C]#C + O=[N+]([O-])c1cn[c]cn1; 560.9
C-H: C#Cc1[c]nc([N+](=O)[O-])cn1 + hydrogen atom ([H]); 459.2
C-H: C#Cc1cnc([N+](=O)[O-])[c]n1 + hydrogen atom ([H]); 458.4
C-N: C#Cc1cn[c]cn1 + O=[N+][O-]; 268.9

O=C=CCc1ccc([N+](=O)[O-])cc1:

C-H: O=C=CCc1c[c]c([N+](=O)[O-])cc1 + hydrogen atom ([H]); 482.6
C-H: O=C=CCc1[c]cc([N+](=O)[O-])cc1 + hydrogen atom ([H]); 474.1
C-H: O=C=[C]Cc1ccc([N+](=O)[O-])cc1 + hydrogen atom ([H]); 427.4
C-C: [CH2]C=C=O + O=[N+]([O-])c1cc[c]cc1; 383.9
C-C: [CH]=C=O + [CH2]c1ccc([N+](=O)[O-])cc1; 329.5
C-H: O=C=C[CH]c1ccc([N+](=O)[O-])cc1 + hydrogen atom ([H]); 328.0
C-N: O=C=CCc1cc[c]cc1 + O=[N+][O-]; 309.6